Conformers, computed (gas phase, atoms numbered as in the SMILES, hydrogens last, from a machine-learned potential, ±0.4 kJ/mol)

COc1ccc(/C=N\C(=O)CCl)cc1

conformer: shape | relative energy (kJ/mol)
1: C1-O2-C3-C4 178°; C5-C6-C7-N8 -167°; C7-N8-C9-O10 -88°; N8-C9-C11-Cl12 -53° | 0.00
2: C1-O2-C3-C4 179°; C5-C6-C7-N8 -167°; C7-N8-C9-O10 -89°; N8-C9-C11-Cl12 -46° | 0.01
3: C1-O2-C3-C4 179°; C5-C6-C7-N8 10°; C7-N8-C9-O10 -88°; N8-C9-C11-Cl12 -48° | 0.05
4: C1-O2-C3-C4 179°; C5-C6-C7-N8 14°; C7-N8-C9-O10 -89°; N8-C9-C11-Cl12 -45° | 0.15
5: C1-O2-C3-C4 1°; C5-C6-C7-N8 -15°; C7-N8-C9-O10 99°; N8-C9-C11-Cl12 176° | 1.96

COc1ccc(/C=N/C(=O)CO)cc1

1: C1-O2-C3-C4 0°; C5-C6-C7-N8 179°; C7-N8-C9-O10 -35°; N8-C9-C11-O12 -178°; C9-C11-O12-H23 -5°; hydrogen bond O12-H···O10 2.06 Å | 0.00
2: C1-O2-C3-C4 1°; C5-C6-C7-N8 0°; C7-N8-C9-O10 -33°; N8-C9-C11-O12 -178°; C9-C11-O12-H23 -4°; hydrogen bond O12-H···O10 2.06 Å | 0.72
3: C1-O2-C3-C4 -180°; C5-C6-C7-N8 0°; C7-N8-C9-O10 32°; N8-C9-C11-O12 24°; C9-C11-O12-H23 -36°; hydrogen bond O12-H···N8 2.14 Å | 9.88
4: C1-O2-C3-C4 -180°; C5-C6-C7-N8 180°; C7-N8-C9-O10 -32°; N8-C9-C11-O12 -25°; C9-C11-O12-H23 36°; hydrogen bond O12-H···N8 2.15 Å | 10.62

COc1ccc(/C=N\C(=O)CS(C)(=O)=O)cc1

1: C1-O2-C3-C4 180°; C5-C6-C7-N8 -177°; C7-N8-C9-O10 -94°; N8-C9-C11-S12 -158°; C9-C11-S12-C13 -65° | 0.00
2: C1-O2-C3-C4 -1°; C5-C6-C7-N8 7°; C7-N8-C9-O10 -102°; N8-C9-C11-S12 -159°; C9-C11-S12-C13 -65° | 0.06
3: C1-O2-C3-C4 1°; C5-C6-C7-N8 -159°; C7-N8-C9-O10 -75°; N8-C9-C11-S12 -105°; C9-C11-S12-C13 -67° | 7.38
4: C1-O2-C3-C4 179°; C5-C6-C7-N8 173°; C7-N8-C9-O10 -62°; N8-C9-C11-S12 -51°; C9-C11-S12-C13 81° | 10.91

COc1ccc(/C=N\C(=O)CS)cc1

1: C1-O2-C3-C4 -1°; C5-C6-C7-N8 5°; C7-N8-C9-O10 -99°; N8-C9-C11-S12 -164°; C9-C11-S12-H23 -32° | 0.00
2: C1-O2-C3-C4 180°; C5-C6-C7-N8 180°; C7-N8-C9-O10 -94°; N8-C9-C11-S12 -161°; C9-C11-S12-H23 -36° | 0.11
3: C1-O2-C3-C4 179°; C5-C6-C7-N8 20°; C7-N8-C9-O10 -84°; N8-C9-C11-S12 -63°; C9-C11-S12-H23 -64° | 2.69

COc1ccc(CC(=O)/N=C/Br)cc1

1: C1-O2-C3-C4 -179°; C5-C6-C7-C8 72°; C6-C7-C8-O9 -108°; C7-C8-N10-C11 -94° | 0.00
2: C1-O2-C3-C4 0°; C5-C6-C7-C8 76°; C6-C7-C8-O9 -108°; C7-C8-N10-C11 -98° | 0.41
3: C1-O2-C3-C4 1°; C5-C6-C7-C8 -71°; C6-C7-C8-O9 97°; C7-C8-N10-C11 -138° | 6.89

COc1ccc(CC(=O)/N=C\C#N)cc1

1: C1-O2-C3-C4 -3°; C5-C6-C7-C8 77°; C6-C7-C8-O9 -107°; C7-C8-N10-C11 -102° | 0.00
2: C1-O2-C3-C4 1°; C5-C6-C7-C8 -72°; C6-C7-C8-O9 124°; C7-C8-N10-C11 110° | 0.67
3: C1-O2-C3-C4 -1°; C5-C6-C7-C8 -106°; C6-C7-C8-O9 -131°; C7-C8-N10-C11 -112° | 2.28
4: C1-O2-C3-C4 -1°; C5-C6-C7-C8 106°; C6-C7-C8-O9 88°; C7-C8-N10-C11 -116° | 9.82